# Calculated geometry and vibrations (isolated molecules, Å, at the energy minimum)

## O=S(=O)(Nc1cccc2c1O[C@@](F)(Cl)O2)c1cccnc1, C12H8ClFN2O4S

Harmonic vibrations (cm^-1): 18, 30, 37, 45, 75, 88, 139, 183, 185, 236, 254, 294, 314, 318, 327, 352, 388, 402, 419, 454, 471, 513, 529, 561, 565, 592, 598, 619, 630, 639, 676, 716, 731, 758, 779, 796, 818, 849, 863, 888, 909, 954, 982, 987, 1013, 1015, 1039, 1042, 1052, 1066, 1104, 1123, 1142, 1184, 1211, 1222, 1233, 1239, 1264, 1290, 1310, 1358, 1380, 1389, 1439, 1454, 1502, 1518, 1534, 1617, 1621, 1666, 1699, 3180, 3193, 3203, 3206, 3217, 3227, 3232, 3548
Zero-point energy: 122.5 kcal/mol
Entropy at 298.15 K (vibrations below 60 cm^-1 counted as 60): 556.1 J/(mol K)
Rotational constants (GHz): 0.382, 0.256, 0.202

29
O=S(=O)(Nc1cccc2c1O[C@@](F)(Cl)O2)c1cccnc1
O -2.2509 -2.0840 1.1772
N -1.5481 0.3552 -2.2608
H -1.7191 -0.2041 2.8795
O 1.9615 2.5463 0.5056
C -0.0420 -1.9898 -1.9378
H 1.0798 -1.9356 1.2993
C 0.9785 0.6360 1.1084
F 3.9051 1.5271 0.1781
C 0.0596 -0.2035 1.6964
H -2.3076 -0.0098 -0.3751
N 0.1545 -1.6092 1.5499
H -0.6771 0.5115 -4.1121
H -0.1576 3.7178 1.9562
C -1.0455 1.8040 2.4957
C -0.0991 2.6429 1.8924
C -0.9715 0.4179 2.4115
H 0.5227 -2.9002 -1.7949
H -1.8605 2.2486 3.0468
H 0.6719 -1.5604 -3.9220
C 0.9068 2.0059 1.2087
C 2.6069 1.4886 -0.1112
C -0.8918 -1.5282 -0.9395
C 0.0350 -1.2505 -3.1072
Cl 2.4459 1.5958 -1.8743
O -0.4900 -3.6916 0.4330
C -1.6293 -0.3631 -1.1403
O 2.0691 0.2895 0.3468
S -0.9807 -2.3664 0.6039
C -0.7264 -0.0908 -3.2144

## CC(=O)N[C@@H]1NC(=O)[C@@H]1NC(C)=O, C7H11N3O3

Harmonic vibrations (cm^-1): 32, 45, 53, 64, 83, 99, 127, 146, 155, 228, 248, 359, 381, 431, 477, 512, 542, 554, 575, 638, 656, 677, 683, 710, 828, 875, 944, 972, 996, 1018, 1027, 1032, 1062, 1064, 1158, 1184, 1208, 1224, 1264, 1297, 1322, 1362, 1388, 1398, 1410, 1411, 1478, 1481, 1492, 1495, 1538, 1555, 1729, 1740, 1861, 3060, 3061, 3072, 3092, 3141, 3143, 3155, 3161, 3574, 3627, 3629
Zero-point energy: 120.1 kcal/mol
Entropy at 298.15 K (vibrations below 60 cm^-1 counted as 60): 498.5 J/(mol K)
Rotational constants (GHz): 0.929, 0.671, 0.434

24
CC(=O)N[C@@H]1NC(=O)[C@@H]1NC(C)=O
C 2.4206 -0.9110 -0.0657
H 2.2355 1.1734 -0.8365
C 1.6708 0.4180 -0.2921
O 3.3308 -1.2401 0.6479
H -1.0660 0.2873 -0.5034
H -1.1842 2.5221 2.4853
C -0.1084 2.4498 2.3564
H 0.7931 -0.1134 -2.2734
H -3.0851 -2.5442 -0.4849
C -2.8106 -1.5867 -0.9195
O -0.4191 2.2238 -0.0093
H 1.5037 -2.5189 -1.2223
C 0.1816 1.8714 0.9977
N 1.6080 -1.5578 -0.9407
H 0.3218 1.8641 3.1651
N 1.1471 0.9241 0.9459
C 0.7499 -0.4185 -1.2281
H 0.3026 3.4572 2.3926
N -0.6072 -0.5675 -0.7827
H -3.0717 -0.7842 -0.2342
H 1.6322 0.6550 1.7851
O -0.8314 -2.5234 -1.8865
H -3.3716 -1.4669 -1.8442
C -1.3425 -1.6135 -1.2525

## C=C[C@@]12CC[C@@]1(CO)C[C@@H](/C=C/C1CCCCCCC1)C2, C20H32O

Harmonic vibrations (cm^-1): 15, 33, 41, 66, 70, 91, 121, 131, 148, 162, 183, 223, 231, 249, 272, 281, 292, 310, 316, 339, 352, 366, 377, 398, 416, 424, 457, 462, 475, 482, 507, 571, 583, 617, 650, 708, 710, 741, 775, 779, 806, 810, 843, 858, 863, 869, 892, 901, 912, 925, 930, 931, 944, 962, 964, 991, 998, 1002, 1013, 1023, 1024, 1054, 1060, 1062, 1068, 1081, 1083, 1099, 1105, 1126, 1137, 1150, 1165, 1172, 1185, 1191, 1200, 1204, 1220, 1226, 1232, 1250, 1256, 1263, 1273, 1274, 1290, 1296, 1298, 1308, 1313, 1318, 1326, 1328, 1348, 1350, 1359, 1377, 1378, 1381, 1391, 1397, 1401, 1402, 1411, 1428, 1452, 1486, 1489, 1490, 1492, 1496, 1498, 1501, 1507, 1517, 1522, 1522, 1528, 1681, 1713, 3012, 3013, 3018, 3021, 3028, 3031, 3042, 3042, 3047, 3053, 3055, 3059, 3062, 3064, 3064, 3066, 3071, 3072, 3080, 3086, 3089, 3111, 3120, 3121, 3131, 3136, 3140, 3146, 3152, 3163, 3238, 3833
Zero-point energy: 303.6 kcal/mol
Entropy at 298.15 K (vibrations below 60 cm^-1 counted as 60): 619.6 J/(mol K)
Rotational constants (GHz): 0.680, 0.115, 0.110

53
C=C[C@@]12CC[C@@]1(CO)C[C@@H](/C=C/C1CCCCCCC1)C2
H 2.3088 -4.4966 0.6797
H -4.5087 2.1072 -3.1949
H -3.1098 3.2407 -4.2965
H -1.7098 1.0665 0.0557
H -1.2840 3.3259 -0.2121
H 0.0114 -2.9469 1.5230
H -0.2190 -3.6466 3.4651
H 2.3358 -5.2464 3.0625
C 0.7853 -3.9435 3.7764
H -3.1640 2.3577 -0.7542
H 1.3915 -0.5876 4.4227
H -0.5677 4.6628 -3.8161
C -3.2490 2.6221 -1.8039
C 0.4613 2.4618 -3.0456
H 2.5178 2.1160 -3.2676
C 1.9855 -0.9760 2.4185
H -0.6089 -0.4793 1.3799
C -0.7392 2.9958 -2.2916
C 0.1928 0.3097 -0.3799
H 2.1747 -1.2096 0.3091
C -2.1066 2.9860 -3.9530
C 1.7231 2.4522 -2.6167
H 1.0329 0.3120 -1.0683
H -2.4550 0.1228 -1.9684
C 0.2409 -0.4730 0.6996
C 1.9851 -3.8378 1.4864
H 0.6919 -3.0458 -0.0729
H -0.8825 0.3273 -2.7552
H -3.4192 3.6991 -1.8637
C 1.1887 -1.3552 3.6737
C 1.3891 -1.3706 1.0547
H 1.2345 -2.6202 5.3821
C 1.5082 -2.7096 4.3292
O -4.3950 1.9162 -2.2616
H 0.1139 -1.2977 3.4780
H 0.6370 -4.6539 4.5921
H 0.4115 2.9143 -0.3936
C -1.3050 4.1210 -3.2291
H -1.5610 2.5560 -4.7871
H 0.2838 2.1286 -4.0616
H -1.9574 4.8301 -2.7271
C -1.6209 0.8066 -2.1125
H 2.9933 -1.3866 2.5123
C 1.4865 -4.6987 2.6460
H 0.7941 -5.4529 2.2629
H 2.1108 0.1085 2.3982
H 2.0077 2.7729 -1.6248
C -0.9615 1.1954 -0.7277
H 2.8807 -3.3025 1.8043
C -2.0091 2.1922 -2.6084
C -0.5811 2.7368 -0.8001
C 0.9451 -2.8360 0.9672
H 2.5908 -2.8716 4.3149